Conformers of C=CCOC(=S)COC(C)=O, calculated (isolated molecules, atoms numbered as in the SMILES, hydrogens last, machine-learned potential, ±0.4 kJ/mol)

conformer: shape | relative energy (kJ/mol)
1: C1-C2-C3-O4 -124°; C2-C3-O4-C5 -179°; C3-O4-C5-S6 0°; O4-C5-C7-O8 179°; C5-C7-O8-C9 -80° | 0.0
2: C1-C2-C3-O4 -3°; C2-C3-O4-C5 180°; C3-O4-C5-S6 0°; O4-C5-C7-O8 -180°; C5-C7-O8-C9 -81° | 1.0
3: C1-C2-C3-O4 -122°; C2-C3-O4-C5 -179°; C3-O4-C5-S6 3°; O4-C5-C7-O8 9°; C5-C7-O8-C9 72° | 1.3
4: C1-C2-C3-O4 -4°; C2-C3-O4-C5 178°; C3-O4-C5-S6 -4°; O4-C5-C7-O8 -14°; C5-C7-O8-C9 -70° | 1.7
5: C1-C2-C3-O4 0°; C2-C3-O4-C5 91°; C3-O4-C5-S6 -2°; O4-C5-C7-O8 -12°; C5-C7-O8-C9 -71° | 5.7